## Bond dissociation enthalpy by substituent (calculated, gas phase, 298.15 K, from a machine-learned potential, ±0.5 kcal/mol)

substituent: molecule; product; bond dissociation enthalpy (kcal/mol)
isopropyl: CC(=O)NCNS(=O)(=O)CC(C)C; CC(=O)NC[N]S(=O)(=O)CC(C)C + [H]; 105.6
amino: CC(=O)NCNS(=O)(=O)CN; CC(=O)NC[N]S(=O)(=O)CN + [H]; 105.7
trifluoromethyl: CC(=O)NCNS(=O)(=O)CC(F)(F)F; CC(=O)NC[N]S(=O)(=O)CC(F)(F)F + [H]; 106.1
aminomethyl: CC(=O)NCNS(=O)(=O)CCN; CC(=O)NC[N]S(=O)(=O)CCN + [H]; 106.4
acetamido: CC(=O)NCNS(=O)(=O)CNC(C)=O; CC(=O)NC[N]S(=O)(=O)CNC(C)=O + [H]; 107.1
bromo: CC(=O)NCNS(=O)(=O)CBr; CC(=O)NC[N]S(=O)(=O)CBr + [H]; 107.4
cyano: CC(=O)NCNS(=O)(=O)CC#N; CC(=O)NC[N]S(=O)(=O)CC#N + [H]; 108.2
methoxycarbonyl: COC(=O)CS(=O)(=O)NCNC(C)=O; COC(=O)CS(=O)(=O)[N]CNC(C)=O + [H]; 108.7